**Bond lengths and angles (calculated, gas phase, atoms numbered as in the SMILES, hydrogens last)**

NCO/N=C(/OC(F)(F)F)c1nnon1

bond	length (Å)
N1-C2	1.413
C2-O3	1.456
O3-N4	1.370
N4=C5	1.272
C5-O6	1.371
O6-C7	1.366
C7-F8	1.323
C7-F9	1.317
C7-F10	1.325
C5-C11	1.463
C11:N12	1.385
N12:N13	1.250
N13:O14	1.399
O14:N15	1.348
N15:C11	1.305

angle	value (degrees)
N1-C2-O3	115.4
C2-O3-N4	107.8
O3-N4-C5	113.2
N4-C5-O6	120.5
N4-C5-C11	129.0
O6-C5-C11	110.5
C5-O6-C7	119.7
O6-C7-F8	112.4
O6-C7-F9	106.1
O6-C7-F10	112.3
F8-C7-F9	108.7
F8-C7-F10	108.7
F9-C7-F10	108.6
C5-C11-N12	121.9

NCO/N=C/[C@]1(O)CSCO1

bond	length (Å)
N1-C2	1.420
C2-O3	1.444
O3-N4	1.382
N4=C5	1.270
C5-C6	1.503
C6-O7	1.391
C6-C8	1.533
C8-S9	1.813
S9-C10	1.831
C10-O11	1.407
O11-C6	1.414

angle	value (degrees)
N1-C2-O3	115.5
C2-O3-N4	108.3
O3-N4-C5	112.4
N4-C5-C6	118.1
C5-C6-O7	112.6
C5-C6-C8	112.8
C5-C6-O11	105.0
O7-C6-C8	107.9
O7-C6-O11	111.8
C8-C6-O11	106.7
C6-C8-S9	105.7
C8-S9-C10	90.7
S9-C10-O11	106.6
C10-O11-C6	108.4

NCO/N=C\c1ccccc1C=O

bond	length (Å)
N1-C2	1.420
C2-O3	1.444
O3-N4	1.387
N4=C5	1.282
C5-C6	1.479
C6:C7	1.395
C7:C8	1.389
C8:C9	1.392
C9:C10	1.388
C10:C11	1.393
C11-C12	1.484
C12=O13	1.210
C11:C6	1.401

angle	value (degrees)
N1-C2-O3	115.3
C2-O3-N4	108.4
O3-N4-C5	112.4
N4-C5-C6	127.7
C5-C6-C7	118.0
C5-C6-C11	122.9
C7-C6-C11	119.1
C6-C7-C8	120.6
C7-C8-C9	120.1
C8-C9-C10	119.7
C9-C10-C11	120.4
C10-C11-C12	118.9
C10-C11-C6	120.1
C12-C11-C6	121.0

NCO/N=C\c1nncs1

bond	length (Å)
N1-C2	1.417
C2-O3	1.449
O3-N4	1.382
N4=C5	1.282
C5-C6	1.454
C6:N7	1.312
N7:N8	1.360
N8:C9	1.304
C9:S10	1.710
S10:C6	1.722

angle	value (degrees)
N1-C2-O3	115.3
C2-O3-N4	108.4
O3-N4-C5	112.1
N4-C5-C6	128.3
C5-C6-N7	119.3
C5-C6-S10	127.0
N7-C6-S10	113.7
C6-N7-N8	112.8
N7-N8-C9	111.8
N8-C9-S10	115.2
C9-S10-C6	86.5